One bond to hydrogen stretched or pressed, calculated positions (Å) and forces (eV/Å, ±0.009). Atoms in the order of the SMILES, hydrogens last

| molecule | bond | relaxed length (Å) | length (Å) | force on H, away from its neighbour (eV/Å) | energy above the relaxed shape (eV) |
| --- | --- | --- | --- | --- | --- |
| CO[C@@H]1CC[C@@H](c2ccncc2)C1 | C11–H25 | 1.082 | 1.191 | -2.744 | 0.164 |
| CO[C@@](O)(CN)C[S@](C)=O | C5–H16 | 1.090 | 1.415 | -4.447 | 0.985 |
| CP(C)[C@@H]1CN1[N+](=O)[O-] | C3–H13 | 1.088 | 1.000 | 3.791 | 0.153 |
| CC#C/C=C/[C@@H]1C[C@@H]1C(C)(C)C | C1–H13 | 1.089 | 1.198 | -2.641 | 0.160 |
| COc1ccc([C@@](O)(CC(F)F)OC)cc1 | C9–H23 | 1.088 | 1.306 | -4.008 | 0.531 |
| C=C[C@@H](CO)C[C@H](C=C)B(O)O | O5–H19 | 0.959 | 0.882 | 5.248 | 0.184 |

## CO[C@@H]1CC[C@@H](c2ccncc2)C1

28
positions, forces
C -2.616 -2.648 0.896 0.004 -0.020 0.007
O -1.512 -2.529 0.029 -0.011 0.004 -0.006
C -1.539 -1.331 -0.736 -0.001 -0.013 -0.010
C -0.505 -1.486 -1.866 -0.005 -0.008 0.010
C 0.582 -0.435 -1.605 0.008 0.021 0.002
C 0.462 -0.151 -0.103 -0.012 -0.019 -0.024
C 1.173 1.079 0.377 0.017 0.049 0.013
C 0.874 2.349 -0.117 0.033 -0.001 0.023
C 1.559 3.451 0.376 -0.016 -0.020 -0.004
N 2.510 3.384 1.313 0.095 -0.109 0.099
C 2.797 2.168 1.779 1.771 -0.030 1.714
C 2.166 1.005 1.350 0.082 0.012 0.077
C -1.058 -0.128 0.080 -0.019 0.005 0.043
H -2.520 -3.602 1.407 0.002 0.008 -0.008
H -3.556 -2.633 0.336 0.003 0.006 0.000
H -2.643 -1.851 1.644 -0.001 0.003 -0.004
H -2.555 -1.184 -1.117 0.002 0.003 0.005
H -0.100 -2.494 -1.793 0.004 -0.002 -0.009
H -0.956 -1.381 -2.851 -0.001 0.006 0.003
H 0.372 0.483 -2.158 0.007 -0.013 0.007
H 1.577 -0.770 -1.891 -0.001 0.003 0.002
H 0.853 -1.013 0.443 0.006 -0.006 0.008
H 0.118 2.489 -0.876 -0.021 0.007 -0.014
H 1.332 4.442 0.003 0.005 -0.002 -0.002
H 3.647 2.113 2.611 -1.962 0.118 -1.915
H 2.447 0.050 1.772 0.002 -0.005 0.009
H -1.370 -0.173 1.123 0.008 0.003 -0.026
H -1.462 0.793 -0.350 0.003 -0.002 0.001

## CO[C@@](O)(CN)C[S@](C)=O

23
positions, forces
C 0.975 1.381 -2.075 0.034 0.002 -0.048
O 0.213 1.073 -0.919 0.078 -0.002 0.065
C 0.493 -0.190 -0.335 -0.070 -0.375 0.155
O 0.400 -1.229 -1.256 0.005 0.057 -0.009
C 1.909 -0.236 0.223 0.389 -2.892 1.923
N 2.122 0.874 1.142 0.044 -0.366 0.036
C -0.540 -0.325 0.780 -0.009 -0.006 0.020
S -2.195 -0.089 0.107 -0.026 0.011 -0.006
C -3.070 -0.776 1.513 -0.035 0.009 -0.003
O -2.328 -1.097 -0.992 0.007 0.001 -0.004
H 0.934 0.570 -2.799 -0.004 0.002 0.008
H 2.019 1.588 -1.824 -0.006 0.007 -0.007
H 0.531 2.276 -2.499 -0.003 0.007 -0.005
H -0.546 -1.370 -1.435 -0.009 0.009 -0.007
H 2.593 -0.268 -0.630 0.069 -0.286 0.194
H 2.059 -1.457 0.923 -0.464 3.822 -2.226
H 2.002 1.752 0.655 -0.053 0.005 -0.068
H 3.062 0.854 1.509 0.010 -0.006 -0.004
H -0.364 0.430 1.546 -0.009 -0.017 -0.005
H -0.482 -1.328 1.205 0.012 0.023 -0.016
H -2.740 -1.801 1.669 0.007 -0.007 0.000
H -2.879 -0.159 2.389 0.007 -0.001 0.011
H -4.130 -0.756 1.268 0.023 0.004 -0.002

## CP(C)[C@@H]1CN1[N+](=O)[O-]

18
positions, forces
C 0.526 1.505 -1.418 -0.006 -0.022 0.023
P -0.555 0.028 -1.531 -0.030 0.001 0.061
C 0.725 -1.280 -1.655 -1.582 -0.262 3.225
C -0.952 -0.207 0.243 -0.022 -0.004 -0.020
C -1.141 0.889 1.236 -0.012 0.015 0.001
N 0.079 0.087 1.257 0.016 -0.035 0.002
N 0.127 -0.873 2.314 0.000 0.014 0.045
O -0.116 -0.472 3.434 0.003 -0.009 -0.038
O 0.480 -1.990 1.996 -0.006 0.015 -0.005
H 1.036 1.616 -2.373 0.014 0.007 -0.025
H 1.268 1.408 -0.625 -0.001 0.002 0.000
H -0.071 2.401 -1.258 -0.003 0.010 -0.004
H 1.177 -1.213 -2.545 1.702 0.267 -3.377
H 0.253 -2.259 -1.587 -0.030 -0.001 0.066
H 1.465 -1.188 -0.860 -0.057 -0.004 0.041
H -1.526 -1.104 0.449 0.013 0.013 -0.004
H -1.837 0.726 2.045 0.000 0.000 0.005
H -0.977 1.919 0.955 0.000 -0.006 0.004

## CC#C/C=C/[C@@H]1C[C@@H]1C(C)(C)C

30
positions, forces
C -3.914 -3.421 2.227 1.639 -0.952 1.372
C -3.350 -2.256 1.553 -0.024 -0.197 0.133
C -2.879 -1.300 0.985 0.056 0.112 -0.065
C -2.351 -0.151 0.327 -0.028 -0.001 0.012
C -1.259 -0.178 -0.452 0.011 -0.002 -0.011
C -0.741 1.006 -1.155 -0.018 0.002 0.017
C 0.169 0.831 -2.352 0.001 -0.032 0.001
C 0.706 1.469 -1.112 -0.003 0.003 -0.011
C 1.833 0.924 -0.247 -0.001 0.031 0.006
C 1.645 1.464 1.170 0.031 -0.007 0.027
C 3.142 1.464 -0.828 0.000 0.018 -0.001
C 1.927 -0.598 -0.190 -0.003 -0.025 -0.012
H -3.103 -3.934 2.944 -1.796 1.126 -1.575
H -4.771 -3.137 2.835 0.065 -0.032 0.069
H -4.244 -4.164 1.503 0.077 -0.042 0.055
H -2.878 0.785 0.477 0.004 -0.001 -0.001
H -0.754 -1.123 -0.601 0.002 -0.005 0.002
H -1.453 1.819 -1.212 0.001 -0.005 -0.002
H 0.466 -0.187 -2.563 0.000 0.008 0.003
H -0.004 1.441 -3.226 0.003 0.015 -0.016
H 0.768 2.551 -1.177 0.006 -0.002 0.006
H 2.469 1.153 1.815 -0.017 -0.001 -0.010
H 0.713 1.098 1.601 -0.006 -0.005 -0.001
H 1.613 2.555 1.167 -0.003 0.007 -0.003
H 3.295 1.094 -1.843 0.003 -0.006 -0.007
H 3.134 2.554 -0.863 -0.007 -0.011 0.001
H 3.990 1.151 -0.218 0.005 -0.005 0.003
H 1.973 -1.041 -1.186 -0.001 0.003 0.008
H 2.840 -0.879 0.336 0.005 0.004 -0.002
H 1.092 -1.038 0.351 0.000 0.000 0.001

## COc1ccc([C@@](O)(CC(F)F)OC)cc1

30
positions, forces
C -2.868 1.716 3.626 0.009 -0.011 -0.006
O -1.525 1.282 3.539 0.000 0.010 0.018
C -1.088 0.871 2.321 0.012 -0.013 0.000
C 0.243 0.449 2.266 0.003 0.010 0.025
C 0.778 0.007 1.072 0.020 0.005 0.008
C 0.004 -0.029 -0.092 -0.002 -0.016 -0.002
C 0.637 -0.497 -1.388 -0.202 0.162 -0.072
O -0.400 -0.757 -2.294 -0.005 -0.052 0.034
C 1.600 0.567 -1.922 -1.778 2.716 -0.949
C 2.439 0.095 -3.077 -0.147 0.264 -0.143
F 3.224 1.111 -3.516 0.024 -0.045 0.010
F 1.637 -0.258 -4.137 0.027 -0.036 0.000
O 1.446 -1.641 -1.190 0.047 0.056 -0.035
C 0.746 -2.778 -0.704 -0.016 -0.022 -0.012
C -1.314 0.393 -0.029 0.015 -0.006 0.026
C -1.869 0.844 1.171 0.017 -0.010 -0.030
H -3.559 0.918 3.351 0.000 0.002 0.005
H -3.026 1.993 4.662 -0.004 0.001 0.005
H -3.043 2.583 2.987 -0.005 0.007 -0.010
H 0.833 0.475 3.172 -0.016 -0.004 -0.021
H 1.806 -0.332 1.039 -0.015 0.002 -0.003
H -0.010 -0.850 -3.168 0.008 0.017 -0.002
H 0.916 1.616 -2.292 2.116 -3.213 1.123
H 2.282 0.862 -1.125 -0.081 0.157 -0.029
H 3.069 -0.760 -2.852 -0.014 -0.003 0.048
H 1.471 -3.584 -0.667 0.007 -0.001 -0.002
H -0.070 -3.047 -1.373 0.009 0.007 0.006
H 0.348 -2.599 0.294 -0.007 0.008 0.014
H -1.921 0.365 -0.920 -0.011 0.003 -0.013
H -2.899 1.164 1.187 -0.011 0.003 0.004

## C=C[C@@H](CO)C[C@H](C=C)B(O)O

27
positions, forces
C -1.427 3.523 0.558 0.021 -0.026 0.009
C -1.558 2.288 0.075 -0.006 0.027 0.000
C -0.766 1.101 0.537 -0.015 0.032 -0.010
C -1.719 0.079 1.134 0.094 0.014 0.017
O -0.945 -0.942 1.762 3.106 3.777 -1.730
C 0.061 0.558 -0.635 0.014 0.015 -0.006
C 0.990 -0.622 -0.309 0.026 0.006 0.004
C 1.993 -0.799 -1.414 0.010 0.007 0.033
C 3.317 -0.802 -1.253 -0.017 -0.015 -0.028
B 0.233 -2.003 -0.138 -0.002 -0.027 -0.016
O -0.883 -2.240 -0.898 0.011 -0.010 0.015
O 0.739 -3.063 0.568 0.006 0.018 -0.001
H -0.716 3.744 1.343 -0.004 -0.002 -0.003
H -2.019 4.342 0.177 -0.013 0.014 -0.004
H -2.277 2.104 -0.718 0.002 -0.007 -0.002
H -0.087 1.423 1.333 -0.009 -0.011 -0.007
H -2.362 0.567 1.870 0.005 -0.009 0.002
H -2.343 -0.350 0.345 0.000 -0.012 -0.001
H -1.490 -1.573 2.050 -3.194 -3.786 1.734
H 0.666 1.386 -1.014 -0.011 -0.014 0.011
H -0.616 0.269 -1.444 -0.009 -0.004 -0.007
H 1.539 -0.399 0.612 -0.008 -0.007 -0.011
H 1.583 -0.941 -2.410 -0.005 -0.003 -0.019
H 3.763 -0.656 -0.278 0.009 0.006 0.017
H 3.987 -0.948 -2.089 -0.004 0.004 0.005
H -1.162 -3.156 -0.821 0.005 0.015 0.001
H 1.545 -2.844 1.035 -0.012 -0.002 -0.005